Computed bonds broken and formed (gas phase, 298.15 K, bond dissociation enthalpies in kJ/mol, machine-learned potential, ±2 kJ/mol)

OB(O)C=Cc1ccc(F)cc1 + Cl (hydrogen chloride) -> OB(O)C=Cc1ccc(F)cc1Cl + [H][H] (hydrogen): ΔH 69.1 kJ/mol
  broken: C-H in OB(O)C=Cc1ccc(F)cc1 470.5, Cl-H in Cl (hydrogen chloride) 431.1
  formed: C-Cl in OB(O)C=Cc1ccc(F)cc1Cl 397.1, H-H in [H][H] (hydrogen) 435.4